Calculated forces (±0.00018 hartree/bohr), one bond to hydrogen stretched or pressed. Atoms in the order of the SMILES, hydrogens last

molecule	bond	relaxed length (bohr)	length (bohr)	force on H, away from its neighbour (hartree/bohr)	energy above the relaxed shape (hartree)
COC(=O)c1cc(-c2ccc(C#N)cc2)[nH]n1	C14–H24	2.041	2.652	-0.0940	0.0387
CC(C)=CC=O	C3–H10	2.063	1.815	0.1231	0.0134
O=C(O)/C=C(\S)C1CC1	C9–H16	2.038	2.242	-0.0545	0.0061